**Reaction energies, computed (gas phase, 298.15 K, ±3 kJ/mol)**

reaction,heat of reaction (kJ/mol)
CC(C)C1CCCC1Cc1ccccc1 + O[N+](=O)[O-] (nitric acid) ⇌ CC(C)C1CCCC1Cc1ccc([N+](=O)[O-])cc1 + O (water),-130.0
CC(C)C1CCCC1Cc1ccccc1 + C (methane) ⇌ CC1CCCC1Cc1ccccc1 + CCC (propane),16.2
CC(C)C1CCCC1Cc1ccccc1 + ClCl (chlorine) ⇌ CC(C)(Cl)C1CCCC1Cc1ccccc1 + Cl (hydrogen chloride),-140.6
CC(C)C1CCCC1Cc1ccccc1 + ClCl (chlorine) ⇌ CC(C)C1CCC(Cl)C1Cc1ccccc1 + Cl (hydrogen chloride),-134.7
CC(C)C1CCCC1Cc1ccccc1 + C (methane) ⇌ CC (ethane) + CCC1CCCC1Cc1ccccc1,16.1
CC(C)C1CCCC1Cc1ccccc1 + O[N+](=O)[O-] (nitric acid) ⇌ CC(C)C1CCCC1Cc1cccc([N+](=O)[O-])c1 + O (water),-130.4
CC(C)C1CCCC1Cc1ccccc1 + ClCl (chlorine) ⇌ CC(C)C1CCCC1Cc1ccccc1Cl + Cl (hydrogen chloride),-126.7
CC(C)C1CCCC1Cc1ccccc1 + ClCl (chlorine) ⇌ CC(C)C1CCCC1Cc1ccc(Cl)cc1 + Cl (hydrogen chloride),-123.7
CC(C)C1CCCC1Cl + C (methane) ⇌ CC (ethane) + CCC1CCCC1Cl,17.7
CC(C)C1CCCC1Cl + O (water) ⇌ CC(C)C1CCCC1O + Cl (hydrogen chloride),26.8
CC(C)C1CCCC1Cl ⇌ CC(C)C1=CCCC1 + Cl (hydrogen chloride),56.0
CC(C)C1CCCC1Cl + C (methane) ⇌ CC1CCCC1Cl + CCC (propane),18.9
CC(C)C1CCCC1Cl + ClCl (chlorine) ⇌ CC(C)C1CCC(Cl)C1Cl + Cl (hydrogen chloride),-128.9
CC(C)C1CCCC1Cl + ClCl (chlorine) ⇌ CC(CCl)C1CCCC1Cl + Cl (hydrogen chloride),-123.6
CC(C)C1CCCC1Cl ⇌ CC(C)C1C=CCC1 + Cl (hydrogen chloride),63.2
CC(C)C1CCCC1F + ClCl (chlorine) ⇌ CC(C)C1CC(Cl)CC1F + Cl (hydrogen chloride),-128.6
CC(C)C1CCCC1F + ClCl (chlorine) ⇌ CC(CCl)C1CCCC1F + Cl (hydrogen chloride),-123.5
CC(C)C1CCCC1F + C (methane) ⇌ CC (ethane) + CCC1CCCC1F,17.4
CC(C)C1CCCC1N(C)C + C (methane) ⇌ CC1CCCC1N(C)C + CCC (propane),13.7
CC(C)C1CCCC1N(C)C + ClCl (chlorine) ⇌ CC(C)C1C(Cl)CCC1N(C)C + Cl (hydrogen chloride),-134.3
CC(C)C1CCCC1N(C)C + ClCl (chlorine) ⇌ CC(C)C1(Cl)CCCC1N(C)C + Cl (hydrogen chloride),-131.3
CC(C)C1CCCC1ON=O + C (methane) ⇌ CC (ethane) + CCC1CCCC1ON=O,18.6
CC(C)C1CCCC1ON=O + O (water) ⇌ CC(C)C1CCCC1O + O=NO,25.2
CC(C)C1CCCC1ON=O + C (methane) ⇌ CC1CCCC1ON=O + CCC (propane),18.1
CC(C)C1CCCC1ON=O + ClCl (chlorine) ⇌ CC(C)(Cl)C1CCCC1ON=O + Cl (hydrogen chloride),-143.0
CC(C)C1CCCC1ON=O + ClCl (chlorine) ⇌ CC(C)C1C(Cl)CCC1ON=O + Cl (hydrogen chloride),-131.8
CC(C)C1CCCC1OP(=O)(O)O + O (water) ⇌ CC(C)C1CCCC1O + O=P(O)(O)O (phosphoric acid),19.6
CC(C)C1CCCC1OP(=O)(O)O + ClCl (chlorine) ⇌ CC(C)C1CC(Cl)CC1OP(=O)(O)O + Cl (hydrogen chloride),-124.7
CC(C)C1CCCC1OP(=O)(O)O + ClCl (chlorine) ⇌ CC(C)C1CCC(Cl)C1OP(=O)(O)O + Cl (hydrogen chloride),-128.3
CC(C)C1CCCC1OP(=O)(O)O + C (methane) ⇌ CC1CCCC1OP(=O)(O)O + CCC (propane),20.3
CC(C)C1CCCC1S(C)(=O)=O + C (methane) ⇌ CC (ethane) + CCC1CCCC1S(C)(=O)=O,14.7
CC(C)C1CCCC1S(C)(=O)=O + ClCl (chlorine) ⇌ CC(CCl)C1CCCC1S(C)(=O)=O + Cl (hydrogen chloride),-117.5
CC(C)C1CCCC1S(C)(=O)=O + ClCl (chlorine) ⇌ CC(C)C1(Cl)CCCC1S(C)(=O)=O + Cl (hydrogen chloride),-121.6
CC1CCCC1Br + ClCl (chlorine) ⇌ CC1C(Cl)CCC1Br + Cl (hydrogen chloride),-129.5
CC1CCCC1Br ⇌ CC1=CCCC1 + Br (hydrogen bromide),60.5
CC1CCCC1Br + N (ammonia) ⇌ CC1CCCC1N + Br (hydrogen bromide),24.4
CC1CCCC1Br + ClCl (chlorine) ⇌ CC1CCC(Cl)C1Br + Cl (hydrogen chloride),-128.9
CC1CCCC1Br + Cl (hydrogen chloride) ⇌ CC1CCCC1Cl + Br (hydrogen bromide),8.0
CC1CCCC1Br ⇌ CC1C=CCC1 + Br (hydrogen bromide),69.9